## Computed conformers of NC(=O)[C@H](F)S[C@@]1(C(N)=O)CCO[C@H]([N+](=O)[O-])C1 (isolated molecules, atoms numbered as in the SMILES, hydrogens last, ±0.1 kcal/mol)

conformer: shape | relative energy (kcal/mol)
1: H19-N1-C2-O3 -8°; N1-C2-C4-F5 12°; C2-C4-S6-C7 56°; C4-S6-C7-C8 53°; S6-C7-C8-N9 71° | 0.00
2: H19-N1-C2-O3 0°; N1-C2-C4-F5 13°; C2-C4-S6-C7 -84°; C4-S6-C7-C8 -144°; S6-C7-C8-N9 -78°; S6 on C7 equatorial; C8 on C7 axial; N15 on C14 axial | 1.36
3: H19-N1-C2-O3 19°; N1-C2-C4-F5 -171°; C2-C4-S6-C7 54°; C4-S6-C7-C8 -87°; S6-C7-C8-N9 -82°; S6 on C7 equatorial; C8 on C7 axial; N15 on C14 axial | 1.37
4: H19-N1-C2-O3 172°; N1-C2-C4-F5 20°; C2-C4-S6-C7 -125°; C4-S6-C7-C8 -62°; S6-C7-C8-N9 -24° | 1.65
5: H19-N1-C2-O3 10°; N1-C2-C4-F5 -161°; C2-C4-S6-C7 54°; C4-S6-C7-C8 165°; S6-C7-C8-N9 -92°; S6 on C7 equatorial; C8 on C7 axial; N15 on C14 axial | 1.71